**Proton affinities (computed, gas phase, 298.15 K, from a machine-learned potential, ±0.02 eV)**

O=S1(=O)CCC=C1CF

ion formed: atom, proton affinity (eV)
O=S1(=[OH+])CCC=C1CF: O, 8.483

O=S1(=O)CCC=C1CO

O=S1(=[OH+])CCC=C1CO: O, 8.759

O=S1(=O)CCC=C1F

O=S1(=[OH+])CCC=C1F: O, 8.176

O=S1(=O)CCC=C1S

O=S1(=[OH+])CCC=C1S: O, 8.423
O=S1(=O)CCC=C1[SH2+]: S, 7.767

OC1CC2CCCC1C2

[OH2+]C1CC2CCCC1C2: O, 8.398

C#CC1CCC1CO

C#CC1CCC1C[OH2+]: O, 8.573

C#CC1CCC1SC

C#CC1CCC1[SH+]C: S, 8.934

C#CCC1CCC1SC

C#CCC1CCC1[SH+]C: S, 9.025